Relaxed molecules, calculated positions (Å). Atoms in the order of the SMILES, hydrogens last

## NS(=O)(=O)Cc1ccccc1

N1: at (2.593, 0.077, 0.006)
S2: at (1.962, -1.354, -0.495)
O3: at (1.582, -2.121, 0.649)
O4: at (2.854, -1.879, -1.480)
C5: at (0.471, -0.855, -1.330)
C6: at (-0.476, -0.107, -0.442)
C7: at (-1.281, -0.789, 0.469)
C8: at (-2.148, -0.090, 1.299)
C9: at (-2.216, 1.298, 1.227)
C10: at (-1.414, 1.984, 0.323)
C11: at (-0.545, 1.283, -0.507)
H12: at (2.486, 0.212, 1.001)
H13: at (3.549, 0.171, -0.305)
H14: at (0.793, -0.261, -2.184)
H15: at (0.049, -1.793, -1.689)
H16: at (-1.216, -1.867, 0.534)
H17: at (-2.769, -0.627, 2.002)
H18: at (-2.893, 1.841, 1.872)
H19: at (-1.463, 3.062, 0.261)
H20: at (0.083, 1.816, -1.208)

## NCC[C@H](O)[C@@H](O)c1ccc(Cl)cc1

N1: at (2.052, 0.033, -3.254)
C2: at (0.722, 0.439, -2.775)
C3: at (0.327, -0.356, -1.538)
C4: at (1.246, -0.093, -0.355)
O5: at (2.568, -0.554, -0.600)
C6: at (0.805, -0.805, 0.924)
O7: at (1.797, -0.618, 1.915)
C8: at (-0.502, -0.278, 1.445)
C9: at (-1.693, -0.954, 1.200)
C10: at (-2.911, -0.446, 1.639)
C11: at (-2.924, 0.753, 2.338)
Cl12: at (-4.432, 1.397, 2.897)
C13: at (-1.747, 1.441, 2.605)
C14: at (-0.540, 0.921, 2.156)
H15: at (2.390, 0.676, -3.956)
H16: at (1.997, -0.877, -3.694)
H17: at (-0.050, 0.334, -3.542)
H18: at (0.776, 1.498, -2.515)
H19: at (0.339, -1.426, -1.766)
H20: at (-0.695, -0.090, -1.264)
H21: at (1.262, 0.985, -0.143)
H22: at (2.772, -0.324, -1.522)
H23: at (0.700, -1.872, 0.692)
H24: at (2.641, -0.717, 1.459)
H25: at (-1.674, -1.896, 0.666)
H26: at (-3.836, -0.972, 1.454)
H27: at (-1.782, 2.366, 3.161)
H28: at (0.385, 1.433, 2.375)

## C=CC=C=CCC(F)F

C1: at (0.709, 2.338, -2.894)
C2: at (0.723, 1.414, -1.927)
C3: at (-0.428, 0.571, -1.620)
C4: at (-0.427, -0.343, -0.674)
C5: at (-0.432, -1.238, 0.277)
C6: at (-0.855, -0.932, 1.688)
C7: at (0.206, -1.291, 2.697)
F8: at (0.521, -2.612, 2.598)
F9: at (1.347, -0.594, 2.464)
H10: at (1.577, 2.946, -3.099)
H11: at (-0.173, 2.501, -3.499)
H12: at (1.612, 1.261, -1.329)
H13: at (-1.325, 0.712, -2.211)
H14: at (-0.126, -2.254, 0.058)
H15: at (-1.086, 0.126, 1.796)
H16: at (-1.749, -1.502, 1.948)
H17: at (-0.097, -1.099, 3.725)

## NC(=O)CO[SiH2]CCl

N1: at (1.010, -1.029, 1.750)
C2: at (-0.299, -0.982, 2.066)
O3: at (-0.810, -1.574, 2.997)
C4: at (-1.163, -0.128, 1.154)
O5: at (-0.399, 0.599, 0.210)
Si6: at (-0.637, 0.598, -1.404)
C7: at (1.014, 1.058, -2.148)
Cl8: at (2.250, -0.140, -1.642)
H9: at (1.616, -1.595, 2.313)
H10: at (1.368, -0.520, 0.962)
H11: at (-1.873, -0.803, 0.668)
H12: at (-1.725, 0.559, 1.783)
H13: at (-1.636, 1.605, -1.816)
H14: at (-1.062, -0.740, -1.855)
H15: at (1.352, 2.032, -1.804)
H16: at (0.993, 1.060, -3.235)

## O=C[C@H](C[C@H]1CO1)C(=O)O

O1: at (2.709, 0.576, -1.115)
C2: at (2.354, -0.275, -0.342)
C3: at (0.902, -0.465, 0.083)
C4: at (-0.007, 0.637, -0.437)
C5: at (-1.455, 0.268, -0.309)
C6: at (-2.390, 0.476, -1.412)
O7: at (-1.866, -0.828, -1.136)
C8: at (0.911, -0.702, 1.576)
O9: at (1.488, -1.619, 2.099)
O10: at (0.248, 0.238, 2.274)
H11: at (3.063, -0.990, 0.105)
H12: at (0.604, -1.426, -0.351)
H13: at (0.193, 1.571, 0.086)
H14: at (0.232, 0.794, -1.488)
H15: at (-1.859, 0.224, 0.696)
H16: at (-2.025, 0.926, -2.326)
H17: at (-3.446, 0.593, -1.208)
H18: at (0.344, -0.001, 3.205)

## N#CCC[C@H](O)[SiH3]

N1: at (-2.530, 1.439, -1.766)
C2: at (-1.471, 0.982, -1.855)
C3: at (-0.139, 0.380, -1.917)
C4: at (0.108, -0.553, -0.726)
C5: at (0.068, 0.180, 0.602)
O6: at (1.097, 1.184, 0.539)
Si7: at (0.377, -0.959, 2.078)
H8: at (0.599, 1.179, -1.917)
H9: at (-0.053, -0.166, -2.855)
H10: at (-0.638, -1.350, -0.723)
H11: at (1.089, -1.014, -0.855)
H12: at (-0.914, 0.662, 0.701)
H13: at (1.008, 1.765, 1.297)
H14: at (0.486, -0.120, 3.289)
H15: at (-0.732, -1.920, 2.240)
H16: at (1.643, -1.689, 1.870)

## OC[C@H](Cl)Cc1ccc(C(F)(F)F)cc1

O1: at (0.188, 3.419, 0.108)
C2: at (0.293, 2.522, 1.193)
C3: at (1.578, 1.715, 1.159)
Cl4: at (2.960, 2.847, 1.391)
C5: at (1.794, 0.945, -0.140)
C6: at (0.724, -0.095, -0.339)
C7: at (-0.411, 0.190, -1.098)
C8: at (-1.415, -0.757, -1.254)
C9: at (-1.290, -2.000, -0.644)
C10: at (-2.395, -3.005, -0.765)
F11: at (-3.071, -2.873, -1.911)
F12: at (-1.939, -4.261, -0.711)
F13: at (-3.290, -2.875, 0.228)
C14: at (-0.165, -2.299, 0.116)
C15: at (0.834, -1.347, 0.264)
H16: at (0.912, 4.046, 0.184)
H17: at (0.220, 3.043, 2.150)
H18: at (-0.550, 1.837, 1.108)
H19: at (1.603, 1.042, 2.015)
H20: at (1.790, 1.655, -0.965)
H21: at (2.775, 0.474, -0.104)
H22: at (-0.507, 1.162, -1.564)
H23: at (-2.289, -0.532, -1.848)
H24: at (-0.069, -3.269, 0.581)
H25: at (1.715, -1.584, 0.848)

## O/C=C/C=C/c1ccc(Cl)cc1

O1: at (-3.430, -0.598, 3.948)
C2: at (-2.824, -0.651, 2.736)
C3: at (-1.626, -0.134, 2.429)
C4: at (-1.058, -0.235, 1.104)
C5: at (0.137, 0.280, 0.766)
C6: at (0.771, 0.223, -0.550)
C7: at (0.241, -0.498, -1.628)
C8: at (0.875, -0.516, -2.860)
C9: at (2.059, 0.193, -3.031)
Cl10: at (2.853, 0.168, -4.569)
C11: at (2.613, 0.913, -1.984)
C12: at (1.966, 0.920, -0.755)
H13: at (-2.861, -0.129, 4.563)
H14: at (-3.432, -1.174, 2.012)
H15: at (-1.052, 0.383, 3.191)
H16: at (-1.655, -0.755, 0.362)
H17: at (0.701, 0.805, 1.530)
H18: at (-0.674, -1.060, -1.509)
H19: at (0.461, -1.074, -3.687)
H20: at (3.534, 1.456, -2.130)
H21: at (2.396, 1.482, 0.065)